# Conformers, computed (isolated molecules, atoms numbered as in the SMILES, hydrogens last, ±0.4 kJ/mol)

## C[Si](C)(C)/C=C(\O)Cc1ccccc1

conformer,shape,ΔE (kJ/mol)
1,C1-Si2-C5-C6 3°; C5-C6-O7-H25 -1°; C5-C6-C8-C9 -1°; C6-C8-C9-C10 -87°,0.0
2,C1-Si2-C5-C6 -178°; C5-C6-O7-H25 164°; C5-C6-C8-C9 -128°; C6-C8-C9-C10 60°,1.3
3,C1-Si2-C5-C6 -4°; C5-C6-O7-H25 2°; C5-C6-C8-C9 -111°; C6-C8-C9-C10 75°,3.2
4,C1-Si2-C5-C6 -179°; C5-C6-O7-H25 0°; C5-C6-C8-C9 0°; C6-C8-C9-C10 -89°,3.8
5,C1-Si2-C5-C6 123°; C5-C6-O7-H25 166°; C5-C6-C8-C9 -129°; C6-C8-C9-C10 -117°,5.5

## C[Si](C)(C)C/C(O)=C/Br

conformer,shape,ΔE (kJ/mol)
1,C1-Si2-C5-C6 -54°; Si2-C5-C6-O7 -70°; C5-C6-O7-H21 179°,0.0
2,C1-Si2-C5-C6 -180°; Si2-C5-C6-O7 180°; C5-C6-O7-H21 180°,9.5
3,C1-Si2-C5-C6 -179°; Si2-C5-C6-O7 -73°; C5-C6-O7-H21 -2°,19.6
4,C1-Si2-C5-C6 180°; Si2-C5-C6-O7 -179°; C5-C6-O7-H21 -2°,26.8

## C[Si](C)(C)C/C(O)=C/CC(=O)O

conformer,shape,ΔE (kJ/mol)
1,C1-Si2-C5-C6 162°; Si2-C5-C6-O7 61°; C5-C6-O7-H24 159°; C6-C8-C9-C10 68°; C8-C9-C10-O11 -72°; hydrogen bond O7-H···O11 1.85 Å,0.0
2,C1-Si2-C5-C6 -175°; Si2-C5-C6-O7 80°; C5-C6-O7-H24 -155°; C6-C8-C9-C10 -68°; C8-C9-C10-O11 72°; hydrogen bond O7-H···O11 1.87 Å,0.6
3,C1-Si2-C5-C6 -57°; Si2-C5-C6-O7 -75°; C5-C6-O7-H24 156°; C6-C8-C9-C10 68°; C8-C9-C10-O11 -71°; hydrogen bond O7-H···O11 1.87 Å,0.8

## C[Si](C)(C)C/C(O)=C\CC(=O)O

conformer,shape,ΔE (kJ/mol)
1,C1-Si2-C5-C6 -156°; Si2-C5-C6-O7 -64°; C5-C6-O7-H24 -179°; C6-C8-C9-C10 -82°; C8-C9-C10-O11 99°,0.0
2,C1-Si2-C5-C6 -153°; Si2-C5-C6-O7 -65°; C5-C6-O7-H24 -180°; C6-C8-C9-C10 -80°; C8-C9-C10-O11 99°,0.0
3,C1-Si2-C5-C6 178°; Si2-C5-C6-O7 -85°; C5-C6-O7-H24 176°; C6-C8-C9-C10 -120°; C8-C9-C10-O11 -10°,0.7
4,C1-Si2-C5-C6 -177°; Si2-C5-C6-O7 84°; C5-C6-O7-H24 -180°; C6-C8-C9-C10 -138°; C8-C9-C10-O11 -8°,3.2

## C[Si](C)(C)C/C(O)=C/CCO

conformer,shape,ΔE (kJ/mol)
1,C1-Si2-C5-C6 -80°; Si2-C5-C6-O7 61°; C5-C6-O7-H23 160°; C6-C8-C9-C10 76°; C8-C9-C10-O11 -72°; hydrogen bond O7-H···O11 1.82 Å,0.0
2,C1-Si2-C5-C6 -170°; Si2-C5-C6-O7 -68°; C5-C6-O7-H23 -162°; C6-C8-C9-C10 -83°; C8-C9-C10-O11 59°; hydrogen bond O7-H···O11 2.03 Å,0.5
3,C1-Si2-C5-C6 -70°; Si2-C5-C6-O7 72°; C5-C6-O7-H23 -156°; C6-C8-C9-C10 -76°; C8-C9-C10-O11 72°; hydrogen bond O7-H···O11 1.84 Å,1.3
4,C1-Si2-C5-C6 176°; Si2-C5-C6-O7 76°; C5-C6-O7-H23 -160°; C6-C8-C9-C10 -82°; C8-C9-C10-O11 60°; hydrogen bond O7-H···O11 2.06 Å,2.5
5,C1-Si2-C5-C6 61°; Si2-C5-C6-O7 -175°; C5-C6-O7-H23 -158°; C6-C8-C9-C10 -77°; C8-C9-C10-O11 73°; hydrogen bond O7-H···O11 1.84 Å,11.2

## C[Si](C)(C)C/C(O)=C\CCO

conformer,shape,ΔE (kJ/mol)
1,C1-Si2-C5-C6 63°; Si2-C5-C6-O7 83°; C5-C6-O7-H23 -177°; C6-C8-C9-C10 -102°; C8-C9-C10-O11 62°,0.0
2,C1-Si2-C5-C6 -37°; Si2-C5-C6-O7 -63°; C5-C6-O7-H23 -177°; C6-C8-C9-C10 -79°; C8-C9-C10-O11 -54°,5.1
3,C1-Si2-C5-C6 -57°; Si2-C5-C6-O7 81°; C5-C6-O7-H23 2°; C6-C8-C9-C10 -102°; C8-C9-C10-O11 61°,5.6
4,C1-Si2-C5-C6 -66°; Si2-C5-C6-O7 -85°; C5-C6-O7-H23 178°; C6-C8-C9-C10 123°; C8-C9-C10-O11 63°,7.9
5,C1-Si2-C5-C6 -58°; Si2-C5-C6-O7 -80°; C5-C6-O7-H23 179°; C6-C8-C9-C10 -128°; C8-C9-C10-O11 -63°,8.1